Calculated forces (eV/Å, ±0.009) and positions (Å), a distorted molecule. Atoms in the order of the SMILES, hydrogens last

C=C[C@@H](N/C=C/CF)C(=C)C

Energy above the relaxed shape: 0.154 eV

atom	Fx (eV/Å)	Fy (eV/Å)	Fz (eV/Å)	x (Å)	y (Å)	z (Å)
C1	-1.501	2.525	2.366	0.598	-1.560	-2.908
C2	-0.066	0.075	0.034	1.183	-1.305	-1.739
C3	0.037	-0.019	0.002	0.701	-0.326	-0.699
N4	-0.009	0.020	0.010	-0.620	0.157	-1.028
C5	0.024	-0.014	-0.006	-1.214	1.161	-0.295
C6	-0.031	0.011	-0.004	-0.629	1.971	0.601
C7	0.034	-0.001	0.008	-1.397	3.069	1.232
F8	-0.003	-0.003	-0.005	-1.614	2.811	2.593
C9	-0.023	0.003	-0.002	0.799	-0.960	0.681
C10	0.026	0.018	-0.010	1.821	-0.672	1.486
C11	0.013	0.009	-0.008	-0.283	-1.927	1.051
H12	1.545	-2.611	-2.453	0.991	-2.225	-3.534
H13	0.000	0.032	0.057	-0.297	-1.045	-3.228
H14	0.002	-0.005	-0.005	2.094	-1.825	-1.470
H15	-0.007	-0.003	-0.001	1.379	0.535	-0.714
H16	-0.006	-0.010	-0.004	-1.252	-0.547	-1.369
H17	-0.006	0.002	-0.001	-2.260	1.308	-0.536
H18	0.004	0.001	0.004	0.402	1.840	0.895
H19	-0.005	-0.001	-0.001	-0.868	4.021	1.190
H20	-0.008	-0.003	-0.003	-2.376	3.183	0.767
H21	0.003	-0.003	0.010	1.930	-1.145	2.451
H22	-0.016	-0.014	0.007	2.575	0.052	1.198
H23	-0.003	0.000	-0.003	-1.235	-1.406	1.164
H24	-0.001	0.003	0.002	-0.411	-2.686	0.277
H25	-0.001	-0.012	0.009	-0.053	-2.422	1.991